## Weakest bonds, calculated (isolated molecules, 298.15 K, ±1.8 kJ/mol)

molecule: weakest bond; bond dissociation enthalpy (kJ/mol)
CNC(=O)COO: O-O; 181.4